Tautomers (calculated, isolated molecules, 298.15 K, ±1.5 kJ/mol):

| tautomer A | tautomer B | ΔH (A to B) (kJ/mol) | ΔG (A to B) (kJ/mol) |
| --- | --- | --- | --- |
| CC=NC(=S)C(O)O | C=CNC(S)C(=O)O | -53.3 | -50.5 |
| C=CNC(S)=C(O)O | C=CNC(S)C(=O)O | -68.9 | -71.4 |
| C=CNC(=S)C(O)O | C=CNC(S)C(=O)O | -24.6 | -26.2 |
| CC=NC(S)=C(O)O | C=CNC(S)C(=O)O | -25.1 | -27.0 |
| CC#CC(NC)=C(O)O | CC#CC(NC)C(=O)O | -54.1 | -54.0 |